# Enthalpies of isomers, calculated (gas phase, 298.15 K, ±0.2 kcal/mol)

## C14H29NOSi

| isomer | relative enthalpy (kcal/mol) |
| --- | --- |
| C[Si](C)(C)[C@H]1C[C@H](CCO)[C@H]2CCNC[C@H]2C1 | 6.2 |
| C[Si](C)(C)[C@H]1C[C@H](CCO)[C@@H]2CCNC[C@@H]2C1 | 2.9 |
| C[Si](C)(C)[C@H]1C[C@H](CCO)[C@H]2CCNC[C@@H]2C1 | 1.8 |
| C[Si](C)(C)[C@H]1C[C@H](CCO)[C@@H]2CCNC[C@H]2C1 | 0.0 |

## C6H13NO

| isomer | relative enthalpy (kcal/mol) |
| --- | --- |
| CC(C)(C)C/C=N\O | 0.3 |
| CC(C)(C)C/C=N/O | 0.0 |